Enthalpies of isomers, calculated (isolated molecules, 298.15 K):

C9H13F4N5O (±0.3 kcal/mol):

isomer	ΔH relative to the lowest isomer listed (kcal/mol)
CN[C@@H]1[C@@H](Oc2ncn[nH]2)CCN[C@]1(F)C(F)(F)F	6.0
CN[C@@H]1[C@@H](Oc2ncn[nH]2)CCN[C@@]1(F)C(F)(F)F	0.8
CN[C@@H]1[C@H](Oc2ncn[nH]2)CCN[C@]1(F)C(F)(F)F	4.4
CN[C@@H]1[C@H](Oc2ncn[nH]2)CCN[C@@]1(F)C(F)(F)F	0.0

C8H13F3O2 (±0.2 kcal/mol):

isomer	ΔH relative to the lowest isomer listed (kcal/mol)
OC[C@@H]1CCC[C@H](C(F)(F)F)CO1	0.2
OC[C@@H]1CCC[C@@H](C(F)(F)F)CO1	0.0

C12H12ClF (±0.2 kcal/mol):

isomer	ΔH relative to the lowest isomer listed (kcal/mol)
Fc1ccc(/C(=C/CCl)C2CC2)cc1	0.4
Fc1ccc(/C(=C\CCl)C2CC2)cc1	0.0

C7H10O (±0.18 kcal/mol):

isomer	ΔH relative to the lowest isomer listed (kcal/mol)
O=C[C@@H]1CC[C@@H]2C[C@@H]21	0.0
O=C[C@@H]1CC[C@H]2C[C@H]21	0.0

C5H10N2 (±0.17 kcal/mol):

isomer	ΔH relative to the lowest isomer listed (kcal/mol)
C=CC[N@@]1C[C@@H]1N	0.0
C=CC[N@@]1C[C@H]1N	2.4

C9H19N5O (±0.2 kcal/mol):

isomer	ΔH relative to the lowest isomer listed (kcal/mol)
CCO[C@@H]1CC[C@H](/N=N/[C@@]2(NN)CN2)C1	0.1
CCO[C@@H]1CC[C@@H](/N=N/[C@@]2(NN)CN2)C1	0.0
CCO[C@@H]1CC[C@@H](/N=N/[C@]2(NN)CN2)C1	0.0

C14H13ClO (±0.7 kcal/mol):

isomer	ΔH relative to the lowest isomer listed (kcal/mol)
COc1ccc(-c2cccc(CCl)c2)cc1	7.9
OCCc1cccc(-c2ccc(Cl)cc2)c1	0.0
C#C[C@@H](C=C)OC/C=C/c1ccc(Cl)cc1	82.4
COc1ccc(Cc2cccc(Cl)c2)cc1	10.1
C=C(C#CC)CO/C=C\c1ccc(Cl)cc1	70.0
C#CCC(=C)CO/C=C\c1ccc(Cl)cc1	75.5
Clc1ccc([C@@H]2CC[C@H]2c2ccco2)cc1	30.8
ClCOc1cccc(Cc2ccccc2)c1	8.7

C10H16O2 (±0.5 kcal/mol):

isomer	ΔH relative to the lowest isomer listed (kcal/mol)
C=CC[C@@H](O)/C=C/C(=O)C(C)C	30.3
CC(=O)CC(=O)/C=C/CC(C)C	13.0
C=C(/C=C/CC(=O)O)C(C)(C)C	10.9
CC(=O)C[C@@H]1CC[C@H](C(C)=O)C1	0.0
CC(=O)O/C=C\C=C\C(C)(C)C	14.3
CC(=O)CCC(=C=O)C(C)(C)C	19.5